# Computed enthalpies of isomers (gas phase, 298.15 K)

## C13H17N3O3S (±0.04 eV)

isomer	enthalpy above the lowest of these (eV)
O=C(C[C@H]1CNc2c(O)nnc(O)c2C1)[C@@H]1CCSC1	0.000
CS(=O)(=O)[C@H]1CCCc2ncnc(C(=O)NC3CC3)c21	0.178
C[C@H](CC(=O)c1ccnnc1)[C@@H]1CCO[C@@H](C(N)=O)S1	0.745
COC(=O)[C@]12CC[C@@]1(COc1ncc(SC)c(C)n1)N2	1.519
OC[C@](O)(NO)c1csc(C[C@H]2CCc3cc[nH]c32)n1	1.533
CS(=O)(=O)CN(c1ccc2nnoc2c1)C1CCCC1	2.110

## C10H10F2 (±0.01 eV)

isomer	enthalpy above the lowest of these (eV)
CC#C[C@@H]1C=C[C@H](C(F)F)C=C1	0.000
CC#C[C@@H]1C=C[C@@H](C(F)F)C=C1	0.002

## C9H19N3O2S (±0.03 eV)

isomer	enthalpy above the lowest of these (eV)
C[C@H]1CCN[C@@]2(S(N)(=O)=O)CCNC[C@@H]12	0.000
CC(=O)N[C@]1(N(C)C)OCS[C@@H]1N(C)C	0.686
CC[C@]1(NS(=O)(=O)[C@H]2CCCCN2)CN1	1.234
CNC1(NS(=O)(=O)[C@H]2CCCNC2)CC1	1.291
CO[C@H]1[C@H](NO)C[C@@H]2CCSC[C@@]21NN	2.850

## C18H24BN3O2 (±0.015 eV)

isomer	enthalpy above the lowest of these (eV)
CN(c1cnc2ccc(B(O)O)cc2n1)C1C[C@H]2CCCC[C@@H]2C1	0.000
CN(c1cnc2ccc(B(O)O)cc2n1)[C@H]1C[C@@H]2CCCC[C@@H]2C1	0.030
CN(c1cnc2ccc(B(O)O)cc2n1)[C@@H]1C[C@@H]2CCCC[C@@H]2C1	0.097

## C13H16FNO2Si (±0.012 eV)

isomer	enthalpy above the lowest of these (eV)
C[Si](C)(C)[C@H]1C(=O)NC(=O)[C@@H]1c1ccc(F)cc1	0.000
C[Si](C)(C)[C@H]1C(=O)NC(=O)[C@H]1c1ccc(F)cc1	0.077

## C12H16N2OSi (±0.011 eV)

isomer	enthalpy above the lowest of these (eV)
C[Si](C)(C)C/C(=N\O)c1ccc(C#N)cc1	0.000
C[Si](C)(C)C/C(=N/O)c1ccc(C#N)cc1	0.144